Geometry (calculated, isolated molecules, Å, at the energy minimum):

23
C8H9F3O3
C 0.4844 0.5784 -0.0580
H -1.1016 -0.6262 1.8909
H -0.8780 -1.9206 4.0056
O -0.3131 2.6665 -2.0988
C 0.4479 -1.7358 0.8499
F 0.6043 1.5759 -3.8173
H 1.6697 3.0726 -1.6773
H -1.2901 -3.6918 1.4917
F 0.7161 3.7147 -3.7705
C -0.0423 2.6701 -3.4161
C -0.6312 -1.5921 1.8250
C 0.8110 2.5760 -1.2380
H 0.4950 3.0340 -0.3090
H 0.8900 -2.7269 0.7970
C -0.5153 -2.3933 3.1067
C 0.9510 -0.8104 0.0178
F -1.1858 2.7472 -4.0680
O 1.1858 1.2405 -1.0335
H -2.5501 -2.6200 2.2552
O -0.3631 1.1171 0.6051
H 0.3705 -2.9980 3.2311
H 1.7487 -1.0715 -0.6610
C -1.5038 -2.8064 2.0714

Structure: O=C(/C=C\C1CC1)OCOC(F)(F)F